Conformers of CP(C)C[P@@](C)[C@]1(C)CC[C@@H](Oc2nncnc2C#N)C1, computed (gas phase, atoms numbered as in the SMILES, hydrogens last, ±0.4 kJ/mol)

conformer: shape, relative energy (kJ/mol)
1: C1-P2-C4-P5 176°; P2-C4-P5-C6 75°; C4-P5-C7-C8 -178°; C10-C11-O12-C13 -79°; C11-O12-C13-N14 -4°, 0.0
2: C1-P2-C4-P5 177°; P2-C4-P5-C6 74°; C4-P5-C7-C8 66°; C10-C11-O12-C13 -170°; C11-O12-C13-N14 5°, 0.3
3: C1-P2-C4-P5 176°; P2-C4-P5-C6 86°; C4-P5-C7-C8 -49°; C10-C11-O12-C13 -169°; C11-O12-C13-N14 0°, 4.2
4: C1-P2-C4-P5 -71°; P2-C4-P5-C6 160°; C4-P5-C7-C8 66°; C10-C11-O12-C13 -171°; C11-O12-C13-N14 5°, 4.9
5: C1-P2-C4-P5 77°; P2-C4-P5-C6 75°; C4-P5-C7-C8 78°; C10-C11-O12-C13 -79°; C11-O12-C13-N14 0°, 5.0